Torsional energies (computed, isolated molecules, the rest relaxed at each angle, atoms numbered as in the SMILES, hydrogens last, ±0.4 kJ/mol)

FC(F)(F)OC#CCc1ccncc1

F1-C2-O5-C6 angle (degrees): torsional energy (kJ/mol)
- 0: 9.9
- 30: 5.1
- 60: 0.0
- 90: 4.8
- 120: 9.9
- 150: 5.2
- 180: 0.0
- 210: 5.2
- 240: 9.9
- 270: 4.8
- 300: 0.0
- 330: 5.1

CC(=O)[C@@H]1CC(=O)N1

C1-C2-C4-C5 angle (degrees): torsional energy (kJ/mol)
- 0: 11.3
- 30: 6.0
- 60: 2.2
- 90: 2.5
- 120: 5.9
- 150: 6.7
- 180: 9.2
- 210: 11.1
- 240: 6.9
- 270: 0.6
- 300: 1.6
- 330: 9.5

CC(=S)c1ccc(N)cc1

- 0: 0.0
- 30: 4.1
- 60: 16.0
- 90: 27.3
- 120: 16.2
- 150: 4.2
- 180: 0.0
- 210: 4.2
- 240: 16.2
- 270: 27.3
- 300: 16.0
- 330: 4.1